Tautomers, computed (isolated molecules, 298.15 K, from a machine-learned potential, ±3 kJ/mol):

| tautomer A | tautomer B | ΔH (A to B) (kJ/mol) | ΔG (A to B) (kJ/mol) |
| --- | --- | --- | --- |
| COc1cc(NCO)c([N+](=O)[O-])cc1C(=O)OCC(C)=O | COC1=CC(=NCO)C([N+](=O)[O-])=CC1=C(O)OC=C(C)O | 225 | 224 |
| COc1cc(NCO)c([N+](=O)[O-])cc1C(=O)OCC(C)=O | COC1=CC(=NCO)C([N+](=O)[O-])=CC1=C(O)OCC(C)=O | 171 | 164 |
| COc1cc(NCO)c([N+](=O)[O-])cc1C(=O)OCC(C)=O | C=C(O)COC(=O)C1C=C([N+](=O)[O-])C(=NCO)C=C1OC | 179 | 179 |
| COc1cc(NCO)c([N+](=O)[O-])cc1C(=O)OCC(C)=O | C=C(O)COC(O)=C1C=C([N+](=O)[O-])C(=NCO)C=C1OC | 210 | 207 |
| COC(=O)CC(=O)NCCF | COC(=O)C=C(O)NCCF | 36 | 40 |
| COC(=O)CC(=O)NCCF | COC(O)=CC(O)=NCCF | 103 | 109 |
| COC(=O)CC(=O)NCCF | COC(=O)CC(O)=NCCF | 58 | 60 |
| COC(=O)CC(=O)NCCF | COC(O)=CC(=O)NCCF | 43 | 46 |